Computed heats of reaction (gas phase, 298.15 K, ±3 kJ/mol)

reaction: type | ΔH (kJ/mol) | ΔG (kJ/mol)
Nc1ccc(C(O)C=CC(=O)C(F)F)cc1 + Cl → Nc1ccc(C(O)CC(Cl)C(=O)C(F)F)cc1: addition of hydrogen chloride to the C=C bond | -45.7 | 0.5
Nc1ccc(C(O)C=CC(=O)C(F)F)cc1 + O → Nc1ccc(C(O)C=CC(O)(O)C(F)F)cc1: hydration of the carbonyl group | -26.1 | 24.1
Nc1ccc(C(O)C=CC(=O)C(F)F)cc1 + C → CC(F)F + Nc1ccc(C(O)C=CC=O)cc1: exchange of groups with methane | -2.9 | -12.3
Nc1ccc(C(O)C=CC(=O)C(F)F)cc1 + ClCl → Nc1ccc(C(O)C=CC(=O)C(F)F)c(Cl)c1 + Cl: chlorination of the aromatic ring | -121.2 | -117.1
Nc1ccc(C(O)C=CC(=O)C(F)F)cc1 + O[N+](=O)[O-] → Nc1ccc(C(O)C=CC(=O)C(F)F)cc1[N+](=O)[O-] + O: nitration of the aromatic ring with nitric acid | -132.3 | -125.6
Nc1ccc(C(O)C=CC(=O)C(F)F)cc1 + ClCl → Nc1ccc(C(O)C=CC(=O)C(F)F)cc1Cl + Cl: chlorination of the aromatic ring | -125.8 | -121.7
Nc1ccc(C(O)C=CC(=O)C(F)F)cc1 + ClCl → Nc1ccc(C(O)C=CC(=O)C(F)(F)Cl)cc1 + Cl: chlorination of a saturated carbon | -121.0 | -115.9
Nc1ccc(C(O)C=CC(=O)C(F)F)cc1 + C → C=CC(=O)C(F)F + CC(O)c1ccc(N)cc1: exchange of groups with methane | 23.0 | 10.5
Nc1ccc(C(O)C=CC(=O)CF)cc1 + C → C=CC(O)c1ccc(N)cc1 + CC(=O)CF: exchange of groups with methane | 22.9 | 11.0
Nc1ccc(C(O)C=CC(=O)CF)cc1 + [H][H] → Nc1ccc(C(O)C=CC(O)CF)cc1: hydrogenation of the C=O bond | -66.0 | -27.4
Nc1ccc(C(O)C=CC(=O)CF)cc1 + O → Nc1ccc(C(O)C(O)CC(=O)CF)cc1: addition of water to the C=C bond | -50.5 | 0.1
Nc1ccc(C(O)C=CC(=O)CF)cc1 + ClCl → Nc1ccc(C(O)(Cl)C=CC(=O)CF)cc1 + Cl: chlorination of a saturated carbon | -133.2 | -128.8
Nc1ccc(C(O)C=CC(=O)CF)cc1 + C#N → N#CC(O)(C=CC(O)c1ccc(N)cc1)CF: addition of hydrogen cyanide to the carbonyl group | -43.1 | 6.7
Nc1ccc(C(O)C=CC(=O)CF)cc1 + O → Nc1ccc(C(O)C=CC(O)(O)CF)cc1: hydration of the carbonyl group | -17.9 | 38.6
Nc1ccc(C(O)C=CC(=O)CF)cc1 + ClCl → Nc1ccc(C(O)C=CC(=O)CF)cc1Cl + Cl: chlorination of the aromatic ring | -121.9 | -116.6
Nc1ccc(C(O)C=CC(=O)CF)cc1 + Br → Nc1ccc(C(O)C(Br)CC(=O)CF)cc1: addition of hydrogen bromide to the C=C bond | -75.0 | -27.6
Nc1ccc(C(O)C=CC=O)cc1 + OO → Nc1ccc(C(O)C=CC(=O)O)cc1 + O: oxidation of the C(=O)-H group with hydrogen peroxide | -363.8 | -357.6
Nc1ccc(C(O)C=CC=O)cc1 + Cl → Nc1ccc(C(O)CC(Cl)C=O)cc1: addition of hydrogen chloride to the C=C bond | -49.6 | -5.4
Nc1ccc(C(O)C=CC=O)cc1 + C=CC=C → Nc1ccc(C(O)C2CC=CCC2C=O)cc1: Diels-Alder reaction with 1,3-butadiene | -157.8 | -92.3
Nc1ccc(C(O)C=CC=O)cc1 + [H][H] → Nc1ccc(C(O)CCC=O)cc1: hydrogenation of the C=C bond | -115.5 | -76.4
Nc1ccc(C(O)C=CC=O)cc1 + [H][H] → Nc1ccc(C(O)C=CCO)cc1: hydrogenation of the C=O bond | -55.7 | -20.8
Nc1ccc(C(O)C=CC=O)cc1 + ClCl → Nc1ccc(C(O)C=CC=O)c(Cl)c1 + Cl: chlorination of the aromatic ring | -119.8 | -116.1
Nc1ccc(C(O)C=CC=O)cc1 + Cl → Nc1ccc(C(O)C(Cl)CC=O)cc1: addition of hydrogen chloride to the C=C bond | -57.5 | -11.0
Nc1ccc(C(O)C=CC=O)cc1 + BrBr → Nc1ccc(C(O)C(Br)C(Br)C=O)cc1: addition of bromine to the C=C bond | -98.5 | -48.5
O=C(C=CC(O)C(F)F)CO + NO → OCC(C=CC(O)C(F)F)=NO + O: oxime formation | -37.3 | -29.5
O=C(C=CC(O)C(F)F)CO + ClCl → O=C(C=CC(O)C(F)(F)Cl)CO + Cl: chlorination of a saturated carbon | -119.9 | -115.8
O=C(C=CC(O)C(F)F)CO + CN → CN=C(C=CC(O)C(F)F)CO + O: imine formation with methylamine | -1.8 | 2.7
O=C(C=CC(O)C(F)F)CO + Br → O=C(CO)C(Br)CC(O)C(F)F: addition of hydrogen bromide to the C=C bond | -58.9 | -13.6
O=C(C=CC(O)C(F)F)CO + CO → COC(O)(C=CC(O)C(F)F)CO: addition of methanol to the carbonyl group | -30.1 | 23.8
O=C(C=CC(O)C(F)F)CO + C → C=CC(=O)CO + CC(O)C(F)F: exchange of groups with methane | 13.6 | 4.6
O=C(C=CC(O)C(F)F)CO + BrBr → O=C(CO)C(Br)C(Br)C(O)C(F)F: addition of bromine to the C=C bond | -88.8 | -38.5
O=C(C=CC(O)C(F)F)CO → O=C(C=CC=C(F)F)CO + O: loss of water | 43.1 | -4.2
O=C(C=CC(O)C1CC1)c1ccc(F)cc1 + Cl → O=C(c1ccc(F)cc1)C(Cl)CC(O)C1CC1: addition of hydrogen chloride to the C=C bond | -56.5 | -9.5
O=C(C=CC(O)C1CC1)c1ccc(F)cc1 + CN → CN=C(C=CC(O)C1CC1)c1ccc(F)cc1 + O: imine formation with methylamine | -1.0 | 3.6
O=C(C=CC(O)C1CC1)c1ccc(F)cc1 + O → OC(C=CC(O)(O)c1ccc(F)cc1)C1CC1: hydration of the carbonyl group | -4.5 | 44.7
O=C(C=CC(O)C1CC1)c1ccc(F)cc1 + O → O=C(CC(O)C(O)C1CC1)c1ccc(F)cc1: addition of water to the C=C bond | -55.6 | -4.5
O=C(C=CC(O)C1CC1)c1ccc(F)cc1 + [H][H] → CCCC(O)C=CC(=O)c1ccc(F)cc1: opening of the three-membered ring with hydrogen | -147.8 | -116.0
O=C(C=CC(O)C1CC1)c1ccc(F)cc1 + Cl → O=C(CC(Cl)C(O)C1CC1)c1ccc(F)cc1: addition of hydrogen chloride to the C=C bond | -67.8 | -20.3
O=C(C=CC(O)C1CC1)c1ccc(F)cc1 + ClCl → O=C(C=CC(O)C1(Cl)CC1)c1ccc(F)cc1 + Cl: chlorination of a saturated carbon | -119.4 | -113.7
O=C(C=CC(O)C1CC1)c1ccc(F)cc1 + CO → COC(O)(C=CC(O)C1CC1)c1ccc(F)cc1: addition of methanol to the carbonyl group | -19.0 | 35.3
O=C(C=CC(O)CCO)C(F)(F)F + [H][H] → O=C(CCC(O)CCO)C(F)(F)F: hydrogenation of the C=C bond | -115.8 | -76.5
O=C(C=CC(O)CCO)C(F)(F)F + BrBr → O=C(C(Br)C(Br)C(O)CCO)C(F)(F)F: addition of bromine to the C=C bond | -91.0 | -41.6
O=C(C=CC(O)CCO)C(F)(F)F + Cl → O=C(C(Cl)CC(O)CCO)C(F)(F)F: addition of hydrogen chloride to the C=C bond | -37.2 | 9.2
O=C(C=CC(O)CCO)C(F)(F)F → C=CC(O)C=CC(=O)C(F)(F)F + O: loss of water | 47.8 | -2.5
O=C(C=CC(O)CCO)C(F)(F)F + [H][H] → OCCC(O)C=CC(O)C(F)(F)F: hydrogenation of the C=O bond | -79.4 | -43.7
O=C(C=CC(O)CCO)C(F)(F)F + O → OCCC(O)C=CC(O)(O)C(F)(F)F: hydration of the carbonyl group | -32.7 | 22.0
O=C(C=CC(O)CCO)C(F)(F)F + Br → O=C(C(Br)CC(O)CCO)C(F)(F)F: addition of hydrogen bromide to the C=C bond | -49.7 | -1.8
O=C(C=CC(O)CCO)C(F)(F)F + ClCl → O=C(C=CC(O)C(Cl)CO)C(F)(F)F + Cl: chlorination of a saturated carbon | -123.6 | -119.7
O=C(C=CC(O)CF)C(F)(F)F → O=C(C=CC(=O)C(F)(F)F)CF + [H][H]: loss of hydrogen from the alcohol | 82.6 | 43.4
O=C(C=CC(O)CF)C(F)(F)F + CO → COC(O)(C=CC(O)CF)C(F)(F)F: addition of methanol to the carbonyl group | -48.1 | 7.5
O=C(C=CC(O)CF)C(F)(F)F + Br → O=C(C(Br)CC(O)CF)C(F)(F)F: addition of hydrogen bromide to the C=C bond | -53.2 | -6.8
O=C(C=CC(O)CF)C(F)(F)F + Cl → O=C(C(Cl)CC(O)CF)C(F)(F)F: addition of hydrogen chloride to the C=C bond | -41.8 | 3.7
O=C(C=CC(O)CF)C(F)(F)F + C#N → N#CC(O)(C=CC(O)CF)C(F)(F)F: addition of hydrogen cyanide to the carbonyl group | -43.4 | 4.5
O=C(C=CC(O)CF)C(F)(F)F + O → O=C(CC(O)C(O)CF)C(F)(F)F: addition of water to the C=C bond | -50.0 | -1.3
O=C(C=CC(O)CF)C(F)(F)F → O=C(C=CC=CF)C(F)(F)F + O: loss of water | 25.4 | -22.5
O=C(C=CC(O)CF)C(F)(F)F + CN → CN=C(C=CC(O)CF)C(F)(F)F + O: imine formation with methylamine | -8.5 | -2.9
O=C(C=CC(O)Cc1ccccc1)C(F)F + O → OC(C=CC(O)(O)C(F)F)Cc1ccccc1: hydration of the carbonyl group | -27.3 | 23.0
O=C(C=CC(O)Cc1ccccc1)C(F)F + C=CC=C → O=C(C(F)F)C1CC=CCC1C(O)Cc1ccccc1: Diels-Alder reaction with 1,3-butadiene | -161.5 | -94.8
O=C(C=CC(O)Cc1ccccc1)C(F)F → O=C(C=CC(=O)C(F)F)Cc1ccccc1 + [H][H]: loss of hydrogen from the alcohol | 71.6 | 35.5
O=C(C=CC(O)Cc1ccccc1)C(F)F + Cl → O=C(C(F)F)C(Cl)CC(O)Cc1ccccc1: addition of hydrogen chloride to the C=C bond | -46.2 | 0.6
O=C(C=CC(O)Cc1ccccc1)C(F)F + NO → ON=C(C=CC(O)Cc1ccccc1)C(F)F + O: oxime formation | -56.8 | -47.6
O=C(C=CC(O)Cc1ccccc1)C(F)F → O=C(C=CC=Cc1ccccc1)C(F)F + O: loss of water | 12.8 | -35.7
O=C(C=CC(O)Cc1ccccc1)C(F)F + O → O=C(CC(O)C(O)Cc1ccccc1)C(F)F: addition of water to the C=C bond | -44.7 | 7.0
O=C(C=CC(O)Cc1ccccc1)C(F)F + C#N → N#CC(O)(C=CC(O)Cc1ccccc1)C(F)F: addition of hydrogen cyanide to the carbonyl group | -43.8 | 5.9
O=C(C=CC(O)F)CCl + O → O=C(CCl)CC(O)C(O)F: addition of water to the C=C bond | -60.0 | -9.5
O=C(C=CC(O)F)CCl + NO → ON=C(C=CC(O)F)CCl + O: oxime formation | -57.1 | -48.3
O=C(C=CC(O)F)CCl + [H][H] → OC(F)C=CC(O)CCl: hydrogenation of the C=O bond | -72.2 | -34.5
O=C(C=CC(O)F)CCl + [H][H] → O=C(CCl)CCC(O)F: hydrogenation of the C=C bond | -132.3 | -91.1
O=C(C=CC(O)F)CCl + Cl → O=C(CCl)C(Cl)CC(O)F: addition of hydrogen chloride to the C=C bond | -62.1 | -15.8
O=C(C=CC(O)F)CCl + Cl → O=C(CCl)CC(Cl)C(O)F: addition of hydrogen chloride to the C=C bond | -70.1 | -22.7
O=C(C=CC(O)F)CCl + Br → O=C(CCl)CC(Br)C(O)F: addition of hydrogen bromide to the C=C bond | -74.7 | -26.4
O=C(C=CC(O)F)CCl + C → CCCl + O=CC=CC(O)F: exchange of groups with methane | 18.7 | 10.6
O=C(C=CC(O)O)C1CO1 → O=C(O)C=CC(=O)C1CO1 + [H][H]: loss of hydrogen from the alcohol | 7.6 | -28.4
O=C(C=CC(O)O)C1CO1 + [H][H] → OC(O)C=CC(O)C1CO1: hydrogenation of the C=O bond | -60.8 | -23.9
O=C(C=CC(O)O)C1CO1 + C → C=CC(=O)C1CO1 + CC(O)O: exchange of groups with methane | 12.0 | 3.5
O=C(C=CC(O)O)C1CO1 + BrBr → O=C(C1CO1)C(Br)C(Br)C(O)O: addition of bromine to the C=C bond | -108.1 | -54.8
O=C(C=CC(O)O)C1CO1 + O → O=C(CC(O)C(O)O)C1CO1: addition of water to the C=C bond | -58.7 | -8.2
O=C(C=CC(O)O)C1CO1 + Br → O=C(C(Br)CC(O)O)C1CO1: addition of hydrogen bromide to the C=C bond | -72.7 | -23.2
O=C(C=CC(O)O)C1CO1 + O → O=C(C=CC(O)O)C(O)CO: opening of the epoxide with water | -105.4 | -59.5
O=C(C=CC(O)O)C1CO1 + C#N → N#CC(O)(C=CC(O)O)C1CO1: addition of hydrogen cyanide to the carbonyl group | -38.0 | 10.3
O=C(C=CC(O)Oc1ccccc1)[N+](=O)[O-] + Cl → O=C(CC(Cl)C(O)Oc1ccccc1)[N+](=O)[O-]: addition of hydrogen chloride to the C=C bond | -64.6 | -16.8
O=C(C=CC(O)Oc1ccccc1)[N+](=O)[O-] + C → CC=CC(O)Oc1ccccc1 + O=C[N+](=O)[O-]: exchange of groups with methane | 39.9 | 28.3
O=C(C=CC(O)Oc1ccccc1)[N+](=O)[O-] + 3 [H][H] → NC(=O)C=CC(O)Oc1ccccc1 + 2 O: reduction of the nitro group with hydrogen | -533.5 | -522.5
O=C(C=CC(O)Oc1ccccc1)[N+](=O)[O-] + Br → O=C(C(Br)CC(O)Oc1ccccc1)[N+](=O)[O-]: addition of hydrogen bromide to the C=C bond | -62.0 | -11.2
O=C(C=CC(O)Oc1ccccc1)[N+](=O)[O-] + ClCl → O=C(C=CC(O)(Cl)Oc1ccccc1)[N+](=O)[O-] + Cl: chlorination of a saturated carbon | -128.3 | -124.4
O=C(C=CC(O)Oc1ccccc1)[N+](=O)[O-] + [H][H] → O=C(CCC(O)Oc1ccccc1)[N+](=O)[O-]: hydrogenation of the C=C bond | -136.6 | -96.3
O=C(C=CC(O)Oc1ccccc1)[N+](=O)[O-] + BrBr → O=C(C(Br)C(Br)C(O)Oc1ccccc1)[N+](=O)[O-]: addition of bromine to the C=C bond | -97.0 | -44.4
O=C(C=CC(O)Oc1ccccc1)[N+](=O)[O-] + Br → O=C(CC(Br)C(O)Oc1ccccc1)[N+](=O)[O-]: addition of hydrogen bromide to the C=C bond | -75.1 | -25.3
O=C(C=CC(O)S)Cc1ccccc1 + Cl → O=C(Cc1ccccc1)C(Cl)CC(O)S: addition of hydrogen chloride to the C=C bond | -47.9 | -0.6
O=C(C=CC(O)S)Cc1ccccc1 + O → OC(S)C=CC(O)(O)Cc1ccccc1: hydration of the carbonyl group | -20.0 | 29.2
O=C(C=CC(O)S)Cc1ccccc1 + Cl → O=C(Cc1ccccc1)CC(Cl)C(O)S: addition of hydrogen chloride to the C=C bond | -58.0 | -12.7
O=C(C=CC(O)S)Cc1ccccc1 + BrBr → O=C(Cc1ccccc1)C(Br)C(Br)C(O)S: addition of bromine to the C=C bond | -104.0 | -52.2
O=C(C=CC(O)S)Cc1ccccc1 + O → O=C(Cc1ccccc1)CC(O)C(O)S: addition of water to the C=C bond | -49.3 | -0.4
O=C(C=CC(O)S)Cc1ccccc1 + C#N → N#CC(O)(C=CC(O)S)Cc1ccccc1: addition of hydrogen cyanide to the carbonyl group | -35.7 | 12.5
O=C(C=CC(O)S)Cc1ccccc1 → O=C(S)C=CC(=O)Cc1ccccc1 + [H][H]: loss of hydrogen from the alcohol | 44.3 | 8.3
O=C(C=CC(O)S)Cc1ccccc1 + ClCl → O=C(C=CC(O)S)Cc1ccccc1Cl + Cl: chlorination of the aromatic ring | -123.0 | -119.3